**Deprotonation enthalpies of CC(=O)OCP(C)C (calculated, gas phase, 298.15 K, ±1.9 kJ/mol)**

{"ion_formed": "[CH2-]C(=O)OCP(C)C", "atom": "C", "deprotonation_enthalpy_kj_per_mol": 1534}